Reaction energies, calculated (gas phase, 298.15 K, ±1.8 to 5 kJ/mol)

reaction	type	ΔH (kJ/mol)
CCNC(=O)CC(N)=O + methane, C = CCC(N)=O + CCNC=O	exchange of groups with methane	45.3
CCNC(=O)CC(N)=O + water, O = CCNC(=O)CC(=O)O + ammonia, N	hydrolysis of the C(=O)-N bond	11.8
CCNC(=O)CC(N)=O + chlorine, ClCl = NC(=O)CC(=O)NCCCl + hydrogen chloride, Cl	chlorination of a saturated carbon	-120.2
CCNC(=O)CC(N)=O + chlorine, ClCl = CC(Cl)NC(=O)CC(N)=O + hydrogen chloride, Cl	chlorination of a saturated carbon	-131.9
CCNC(=O)CC(N)=O + water, O = ethylamine, CCN + NC(=O)CC(=O)O	hydrolysis of the C(=O)-N bond	36.5
CCNC(=O)CC(N)=O + methane, C = CCNC(=O)CC + formamide, NC=O	exchange of groups with methane	45.7
OCC1CC(Cl)CO1 = OCC1CC=CO1 + hydrogen chloride, Cl	loss of hydrogen chloride	49.0
OCC1CC(Cl)CO1 = C=C1CC(Cl)CO1 + water, O	loss of water	25.3
OCC1CC(Cl)CO1 + water, O = OCC1CC(O)CO1 + hydrogen chloride, Cl	exchange of chlorine for hydroxyl	18.3
OCC1CC(Cl)CO1 + methane, C = CC1CC(Cl)CO1 + methanol, CO	exchange of groups with methane	29.8
OCC1CC(Cl)CO1 = O=CC1CC(Cl)CO1 + hydrogen, [H][H]	loss of hydrogen from the alcohol	86.8
OCC1CC(Cl)CO1 + chlorine, ClCl = OCC1(Cl)CC(Cl)CO1 + hydrogen chloride, Cl	chlorination of a saturated carbon	-141.6
OCC1CC(Cl)CO1 = OCC1C=CCO1 + hydrogen chloride, Cl	loss of hydrogen chloride	64.1
OCC1CC(Cl)CO1 + chlorine, ClCl = OCC1OCC(Cl)C1Cl + hydrogen chloride, Cl	chlorination of a saturated carbon	-118.2
CSc1nsc2c1C(C(=O)Nc1ccccc1)CCC2 + nitric acid, O[N+](=O)[O-] = CSc1nsc2c1C(C(=O)Nc1ccccc1[N+](=O)[O-])CCC2 + water, O	nitration of the aromatic ring with nitric acid	-127.4
CSc1nsc2c1C(C(=O)Nc1ccccc1)CCC2 + methane, C = CSc1nsc2c1C(C)CCC2 + O=CNc1ccccc1	exchange of groups with methane	42.3
CSc1nsc2c1C(C(=O)Nc1ccccc1)CCC2 + hydrogen peroxide, OO = CS(=O)c1nsc2c1C(C(=O)Nc1ccccc1)CCC2 + water, O	oxidation of the sulfur atom with hydrogen peroxide	-207.5
CSc1nsc2c1C(C(=O)Nc1ccccc1)CCC2 + nitric acid, O[N+](=O)[O-] = CSc1nsc2c1C(C(=O)Nc1ccc([N+](=O)[O-])cc1)CCC2 + water, O	nitration of the aromatic ring with nitric acid	-129.9
CSc1nsc2c1C(C(=O)Nc1ccccc1)CCC2 + chlorine, ClCl = CSc1nsc2c1C(C(=O)Nc1ccc(Cl)cc1)CCC2 + hydrogen chloride, Cl	chlorination of the aromatic ring	-120.5
CSc1nsc2c1C(C(=O)Nc1ccccc1)CCC2 + water, O = CSc1nsc2c1C(C(=O)O)CCC2 + aniline, Nc1ccccc1	hydrolysis of the C(=O)-N bond	21.0
CSc1nsc2c1C(C(=O)Nc1ccccc1)CCC2 + chlorine, ClCl = CSc1nsc2c1C(C(=O)Nc1ccccc1)CCC2Cl + hydrogen chloride, Cl	chlorination of a saturated carbon	-119.7
CSc1nsc2c1C(C(=O)Nc1ccccc1)CCC2 + chlorine, ClCl = CSc1nsc2c1C(C(=O)Nc1ccccc1)CC(Cl)C2 + hydrogen chloride, Cl	chlorination of a saturated carbon	-125.9
O=[N+]([O-])c1cccc(NCCl)c1 + nitric acid, O[N+](=O)[O-] = O=[N+]([O-])c1cc(NCCl)cc([N+](=O)[O-])c1 + water, O	nitration of the aromatic ring with nitric acid	-115.4
O=[N+]([O-])c1cccc(NCCl)c1 + chlorine, ClCl = O=[N+]([O-])c1cc(NCCl)ccc1Cl + hydrogen chloride, Cl	chlorination of the aromatic ring	-91.2
O=[N+]([O-])c1cccc(NCCl)c1 + water, O = O=[N+]([O-])c1cccc(NCO)c1 + hydrogen chloride, Cl	exchange of chlorine for hydroxyl	16.6
O=[N+]([O-])c1cccc(NCCl)c1 + nitric acid, O[N+](=O)[O-] = O=[N+]([O-])c1ccc([N+](=O)[O-])c(NCCl)c1 + water, O	nitration of the aromatic ring with nitric acid	-118.2
O=[N+]([O-])c1cccc(NCCl)c1 + chlorine, ClCl = O=[N+]([O-])c1ccc(Cl)c(NCCl)c1 + hydrogen chloride, Cl	chlorination of the aromatic ring	-123.1
O=[N+]([O-])c1cccc(NCCl)c1 + 3 hydrogen, [H][H] = Nc1cccc(NCCl)c1 + 2 water, O	reduction of the nitro group with hydrogen	-459.7
O=[N+]([O-])c1cccc(NCCl)c1 + chlorine, ClCl = O=[N+]([O-])c1cccc(NC(Cl)Cl)c1 + hydrogen chloride, Cl	chlorination of a saturated carbon	-104.2
BrCCC1CO1 + chlorine, ClCl = ClC(Br)CC1CO1 + hydrogen chloride, Cl	chlorination of a saturated carbon	-110.9
BrCCC1CO1 + methane, C = bromomethane, CBr + ethyloxirane, CCC1CO1	exchange of groups with methane	17.3
BrCCC1CO1 + hydrogen chloride, Cl = ClCCC1CO1 + hydrogen bromide, Br	exchange of bromine for chlorine	8.9
BrCCC1CO1 = vinyloxirane, C=CC1CO1 + hydrogen bromide, Br	loss of hydrogen bromide	70.0
BrCCC1CO1 + water, O = OCC(O)CCBr	opening of the epoxide with water	-95.4
BrCCC1CO1 + ammonia, N = NCCC1CO1 + hydrogen bromide, Br	exchange of bromine for amino	23.1
BrCCC1CO1 + methane, C = methyloxirane, CC1CO1 + bromoethane, CCBr	exchange of groups with methane	10.3
BrCCC1CO1 + chlorine, ClCl = ClC1OC1CCBr + hydrogen chloride, Cl	chlorination of a saturated carbon	-127.6
CC(=O)c1c[nH]c(Cl)n1 + nitric acid, O[N+](=O)[O-] = CC(=O)c1nc(Cl)[nH]c1[N+](=O)[O-] + water, O	nitration of the aromatic ring with nitric acid	-81.6
CC(=O)c1c[nH]c(Cl)n1 + methylamine, CN = CN=C(C)c1c[nH]c(Cl)n1 + water, O	imine formation with methylamine	-1.7
CC(=O)c1c[nH]c(Cl)n1 + hydrogen, [H][H] = CC(O)c1c[nH]c(Cl)n1	hydrogenation of the C=O bond	-47.9
CC(=O)c1c[nH]c(Cl)n1 + methane, C = ethane, CC + O=Cc1c[nH]c(Cl)n1	exchange of groups with methane	44.0
CC(=O)c1c[nH]c(Cl)n1 + water, O = CC(O)(O)c1c[nH]c(Cl)n1	hydration of the carbonyl group	-7.9
CC(=O)c1c[nH]c(Cl)n1 + hydrogen cyanide, C#N = CC(O)(C#N)c1c[nH]c(Cl)n1	addition of hydrogen cyanide to the carbonyl group	-29.9
CC(=O)c1c[nH]c(Cl)n1 + methanol, CO = COC(C)(O)c1c[nH]c(Cl)n1	addition of methanol to the carbonyl group	-25.2
CC(=O)c1c[nH]c(Cl)n1 + hydroxylamine, NO = CC(=NO)c1c[nH]c(Cl)n1 + water, O	oxime formation	-45.3
COc1ncccc1CO + chlorine, ClCl = COc1nccc(Cl)c1CO + hydrogen chloride, Cl	chlorination of the aromatic ring	-122.6
COc1ncccc1CO + nitric acid, O[N+](=O)[O-] = COc1nc([N+](=O)[O-])ccc1CO + water, O	nitration of the aromatic ring with nitric acid	-125.4
COc1ncccc1CO = COc1ncccc1C=O + hydrogen, [H][H]	loss of hydrogen from the alcohol	64.5
COc1ncccc1CO + chlorine, ClCl = COc1nc(Cl)ccc1CO + hydrogen chloride, Cl	chlorination of the aromatic ring	-128.8
COc1ncccc1CO + chlorine, ClCl = COc1ncccc1C(O)Cl + hydrogen chloride, Cl	chlorination of a saturated carbon	-141.1
COc1ncccc1CO + chlorine, ClCl = OCc1cccnc1OCCl + hydrogen chloride, Cl	chlorination of a saturated carbon	-123.6
COc1ncccc1CO + methane, C = methanol, CO + COc1ncccc1C	exchange of groups with methane	17.9
COc1ncccc1CO + nitric acid, O[N+](=O)[O-] = COc1ncc([N+](=O)[O-])cc1CO + water, O	nitration of the aromatic ring with nitric acid	-124.5
COCCOC(=O)C=CC#N + chlorine, ClCl = COCC(Cl)OC(=O)C=CC#N + hydrogen chloride, Cl	chlorination of a saturated carbon	-114.6
COCCOC(=O)C=CC#N + water, O = COCCO + N#CC=CC(=O)O	hydrolysis of the C(=O)-O bond	12.7
COCCOC(=O)C=CC#N + water, O = COCCOC(=O)C=CC(N)=O	addition of water to the C≡N bond	-77.9
COCCOC(=O)C=CC#N + chlorine, ClCl = N#CC=CC(=O)OCCOCCl + hydrogen chloride, Cl	chlorination of a saturated carbon	-134.4
COCCOC(=O)C=CC#N + methane, C = C=CC(=O)OCCOC + acetonitrile, CC#N	exchange of groups with methane	7.3
COCCOC(=O)C=CC#N + water, O = COCCOC(=O)C(O)CC#N	addition of water to the C=C bond	-43.8
COCCOC(=O)C=CC#N + hydrogen chloride, Cl = COCCOC(=O)C(Cl)CC#N	addition of hydrogen chloride to the C=C bond	-45.0
COCCOC(=O)C=CC#N + hydrogen chloride, Cl = COCCOC(=O)CC(Cl)C#N	addition of hydrogen chloride to the C=C bond	-37.2
CSCCCCCNC(C)=O + chlorine, ClCl = CC(=O)NCCCCCSCCl + hydrogen chloride, Cl	chlorination of a saturated carbon	-113.7
CSCCCCCNC(C)=O + hydrogen peroxide, OO = CC(=O)NCCCCCS(C)=O + water, O	oxidation of the sulfur atom with hydrogen peroxide	-228.4
CSCCCCCNC(C)=O + methane, C = CCCCCNC(C)=O + dimethyl sulfide, CSC	exchange of groups with methane	15.3
CSCCCCCNC(C)=O + methane, C = CCCCCSC + N-methylacetamide, CNC(C)=O	exchange of groups with methane	21.6
CSCCCCCNC(C)=O + water, O = acetic acid, CC(=O)O + CSCCCCCN	hydrolysis of the C(=O)-N bond	27.8
CSCCCCCNC(C)=O + chlorine, ClCl = CSCC(Cl)CCCNC(C)=O + hydrogen chloride, Cl	chlorination of a saturated carbon	-134.2
c1cnn(CCCC2COC3CCNCC3C2)c1 + chlorine, ClCl = Clc1ccnn1CCCC1COC2CCNCC2C1 + hydrogen chloride, Cl	chlorination of the aromatic ring	-114.3
c1cnn(CCCC2COC3CCNCC3C2)c1 + methane, C = CC1COC2CCNCC2C1 + CCCn1cccn1	exchange of groups with methane	7.7
c1cnn(CCCC2COC3CCNCC3C2)c1 + chlorine, ClCl = ClC12CNCCC1OCC(CCCn1cccn1)C2 + hydrogen chloride, Cl	chlorination of a saturated carbon	-132.5
c1cnn(CCCC2COC3CCNCC3C2)c1 + chlorine, ClCl = ClC(CCC1COC2CCNCC2C1)n1cccn1 + hydrogen chloride, Cl	chlorination of a saturated carbon	-116.6
c1cnn(CCCC2COC3CCNCC3C2)c1 + methane, C = CCC1COC2CCNCC2C1 + CCn1cccn1	exchange of groups with methane	14.0
c1cnn(CCCC2COC3CCNCC3C2)c1 + nitric acid, O[N+](=O)[O-] = O=[N+]([O-])c1cnn(CCCC2COC3CCNCC3C2)c1 + water, O	nitration of the aromatic ring with nitric acid	-111.3
c1cnn(CCCC2COC3CCNCC3C2)c1 + nitric acid, O[N+](=O)[O-] = O=[N+]([O-])c1ccn(CCCC2COC3CCNCC3C2)n1 + water, O	nitration of the aromatic ring with nitric acid	-111.5
c1cnn(CCCC2COC3CCNCC3C2)c1 + chlorine, ClCl = Clc1cnn(CCCC2COC3CCNCC3C2)c1 + hydrogen chloride, Cl	chlorination of the aromatic ring	-102.5
C(CCOc1ccccc1)=NC1CCCCS1 + nitric acid, O[N+](=O)[O-] = O=[N+]([O-])c1ccccc1OCCC=NC1CCCCS1 + water, O	nitration of the aromatic ring with nitric acid	-117.0
C(CCOc1ccccc1)=NC1CCCCS1 + hydrogen, [H][H] = c1ccc(OCCCNC2CCCCS2)cc1	hydrogenation of the C=N bond	-82.3
C(CCOc1ccccc1)=NC1CCCCS1 + chlorine, ClCl = Clc1cccc(OCCC=NC2CCCCS2)c1 + hydrogen chloride, Cl	chlorination of the aromatic ring	-118.6
C(CCOc1ccccc1)=NC1CCCCS1 + chlorine, ClCl = ClC(C=NC1CCCCS1)COc1ccccc1 + hydrogen chloride, Cl	chlorination of a saturated carbon	-116.2
C(CCOc1ccccc1)=NC1CCCCS1 + methane, C = C=NC1CCCCS1 + CCCOc1ccccc1	exchange of groups with methane	33.2
C(CCOc1ccccc1)=NC1CCCCS1 + methane, C = CCC=NC1CCCCS1 + anisole, COc1ccccc1	exchange of groups with methane	22.5
C(CCOc1ccccc1)=NC1CCCCS1 + hydrogen peroxide, OO = O=S1CCCCC1N=CCCOc1ccccc1 + water, O	oxidation of the sulfur atom with hydrogen peroxide	-221.9
C(CCOc1ccccc1)=NC1CCCCS1 + nitric acid, O[N+](=O)[O-] = O=[N+]([O-])c1cccc(OCCC=NC2CCCCS2)c1 + water, O	nitration of the aromatic ring with nitric acid	-130.2
CCC1CCCN1 + chlorine, ClCl = CCC1CCC(Cl)N1 + hydrogen chloride, Cl	chlorination of a saturated carbon	-156.6
CCC1CCCN1 + chlorine, ClCl = CC(Cl)C1CCCN1 + hydrogen chloride, Cl	chlorination of a saturated carbon	-135.1
CCC1CCCN1 + methane, C = ethane, CC + CC1CCCN1	exchange of groups with methane	10.7